Conformers, calculated (isolated molecules, atoms numbered as in the SMILES, hydrogens last, ±0.4 kJ/mol)

**OC[C@H](O)[C@H](O)Cc1ccco1**

conformer	shape	energy above the lowest (kJ/mol)
1	H13-O1-C2-C3 -71°; O1-C2-C3-O4 63°; C2-C3-O4-H17 -100°; C2-C3-C5-O6 71°; C3-C5-O6-H19 -55°; hydrogen bond O4-H···O6 2.14 Å; hydrogen bond O6-H···O1 2.03 Å	0.00
2	H13-O1-C2-C3 51°; O1-C2-C3-O4 -63°; C2-C3-O4-H17 -179°; C2-C3-C5-O6 179°; C3-C5-O6-H19 -167°	0.55
3	H13-O1-C2-C3 172°; O1-C2-C3-O4 -56°; C2-C3-O4-H17 44°; C2-C3-C5-O6 -57°; C3-C5-O6-H19 -168°; hydrogen bond O4-H···O1 2.18 Å	2.46
4	H13-O1-C2-C3 174°; O1-C2-C3-O4 -57°; C2-C3-O4-H17 45°; C2-C3-C5-O6 -58°; C3-C5-O6-H19 -83°; hydrogen bond O4-H···O1 2.20 Å	2.50
5	H13-O1-C2-C3 -175°; O1-C2-C3-O4 55°; C2-C3-O4-H17 -40°; C2-C3-C5-O6 -57°; C3-C5-O6-H19 -168°; hydrogen bond O4-H···O1 2.16 Å	3.64

**OC[C@H](O)[C@@H](O)Cc1ccco1**

conformer	shape	energy above the lowest (kJ/mol)
1	H13-O1-C2-C3 -54°; O1-C2-C3-O4 63°; C2-C3-O4-H17 -162°; C2-C3-C5-O6 172°; C3-C5-O6-H19 78°; hydrogen bond O4-H···O6 2.17 Å	0.00
2	H13-O1-C2-C3 167°; O1-C2-C3-O4 -55°; C2-C3-O4-H17 42°; C2-C3-C5-O6 64°; C3-C5-O6-H19 47°; hydrogen bond O4-H···O1 2.17 Å; hydrogen bond O6-H···O4 2.22 Å	3.98
3	H13-O1-C2-C3 47°; O1-C2-C3-O4 -56°; C2-C3-O4-H17 -168°; C2-C3-C5-O6 170°; C3-C5-O6-H19 175°; hydrogen bond O1-H···O4 2.20 Å; hydrogen bond O4-H···O6 2.13 Å	5.11
4	H13-O1-C2-C3 -72°; O1-C2-C3-O4 62°; C2-C3-O4-H17 -98°; C2-C3-C5-O6 75°; C3-C5-O6-H19 -60°; hydrogen bond O4-H···O6 2.11 Å; hydrogen bond O6-H···O1 2.08 Å	5.57
5	H13-O1-C2-C3 -79°; O1-C2-C3-O4 -53°; C2-C3-O4-H17 42°; C2-C3-C5-O6 175°; C3-C5-O6-H19 -43°; hydrogen bond O4-H···O1 2.22 Å; hydrogen bond O6-H···O4 2.17 Å	8.01

**C#Cc1cscc1S(C)(=O)=O**

conformer	shape	energy above the lowest (kJ/mol)
1	C6-C7-S8-C9 -116°	0.00
2	C6-C7-S8-C9 0°	19.25

**COc1cccc(NC(=O)CC#N)c1**

conformer	shape	energy above the lowest (kJ/mol)
1	C1-O2-C3-C4 180°; C6-C7-N8-C9 180°; C7-N8-C9-O10 0°; N8-C9-C11-C12 -1°	0.00
2	C1-O2-C3-C4 -1°; C6-C7-N8-C9 180°; C7-N8-C9-O10 0°; N8-C9-C11-C12 -1°	3.08
3	C1-O2-C3-C4 0°; C6-C7-N8-C9 -1°; C7-N8-C9-O10 0°; N8-C9-C11-C12 0°	3.46
4	C1-O2-C3-C4 180°; C6-C7-N8-C9 -1°; C7-N8-C9-O10 0°; N8-C9-C11-C12 1°	3.68